Computed effects of one substituent (isolated molecules, 298.15 K, from a machine-learned potential, ±2 kJ/mol):

Deprotonation enthalpy:

substituent: molecule | product | deprotonation enthalpy (kJ/mol)
nitro: O=C(O)CN[N+](=O)[O-] | O=C([O-])CN[N+](=O)[O-] | 1356.0
methylsulfonyl: CS(=O)(=O)NCC(=O)O | CS(=O)(=O)NCC(=O)[O-] | 1359.2
acetamido: CC(=O)NNCC(=O)O | CC(=O)NNCC(=O)[O-] | 1385.8
2-hydroxyethyl: O=C(O)CNCCO | O=C([O-])CNCCO | 1386.2
hydroxymethyl: O=C(O)CNCO | O=C([O-])CNCO | 1391.9
phenoxy: O=C(O)CNOc1ccccc1 | O=C([O-])CNOc1ccccc1 | 1394.5
4-methoxyphenyl: COc1ccc(NCC(=O)O)cc1 | COc1ccc(NCC(=O)[O-])cc1 | 1397.3
silyl: O=C(O)CN[SiH3] | O=C([O-])CN[SiH3] | 1407.3
fluoromethyl: O=C(O)CNCF | O=C([O-])CNCF | 1410.8
oxiranyl: O=C(O)CNC1CO1 | O=C([O-])CNC1CO1 | 1412.3
aminomethyl: NCNCC(=O)O | NCNCC(=O)[O-] | 1419.8
allyl: C=CCNCC(=O)O | C=CCNCC(=O)[O-] | 1420.6

Hydrogenation of the C=C bond with [H][H]:

substituent: molecule | product | reaction enthalpy (kJ/mol)
formyl: O=CC1=CC1c1cccs1 | O=CC1CC1c1cccs1 | -231.1
cyano: N#CC1=CC1c1cccs1 | N#CC1CC1c1cccs1 | -228.3
H: C1=CC1c1cccs1 | c1csc(C2CC2)c1 | -222.3
chloromethyl: ClCC1=CC1c1cccs1 | ClCC1CC1c1cccs1 | -220.6
4-nitrophenyl: O=[N+]([O-])c1ccc(C2=CC2c2cccs2)cc1 | O=[N+]([O-])c1ccc(C2CC2c2cccs2)cc1 | -202.2
2-hydroxyethyl: OCCC1=CC1c1cccs1 | OCCC1CC1c1cccs1 | -202.1

Proton affinity:

substituent: molecule | product | proton affinity (kJ/mol)
methylsulfonyl: CS(=O)(=O)c1cncc(C(N)=O)c1 | CS(=O)(=O)c1c[nH+]cc(C(N)=O)c1 | 891.6
carboxy: NC(=O)c1cncc(C(=O)O)c1 | NC(=O)c1c[nH+]cc(C(=O)O)c1 | 906.5
acetyl: CC(=O)c1cncc(C(N)=O)c1 | CC(=O)c1c[nH+]cc(C(N)=O)c1 | 909.5
ethynyl: C#Cc1cncc(C(N)=O)c1 | C#Cc1c[nH+]cc(C(N)=O)c1 | 913.9
mercapto: NC(=O)c1cncc(S)c1 | NC(=O)c1c[nH+]cc(S)c1 | 914.3
methylthio: CSc1cncc(C(N)=O)c1 | CSc1c[nH+]cc(C(N)=O)c1 | 928.8
methyl: Cc1cncc(C(N)=O)c1 | Cc1c[nH+]cc(C(N)=O)c1 | 932.3
cyclopropyl: NC(=O)c1cncc(C2CC2)c1 | NC(=O)c1c[nH+]cc(C2CC2)c1 | 934.8
ethyl: CCc1cncc(C(N)=O)c1 | CCc1c[nH+]cc(C(N)=O)c1 | 935.3
acetamido: CC(=O)Nc1cncc(C(N)=O)c1 | CC(=O)Nc1c[nH+]cc(C(N)=O)c1 | 937.3
aminomethyl: NCc1cncc(C(N)=O)c1 | NCc1c[nH+]cc(C(N)=O)c1 | 945.5
dimethylamino: CN(C)c1cncc(C(N)=O)c1 | CN(C)c1c[nH+]cc(C(N)=O)c1 | 959.7